## Reaction enthalpies from bond strengths, computed (gas phase, 298.15 K, bond dissociation enthalpies in kcal/mol, machine-learned potential, ±0.5 kcal/mol)

C1COC2CCOC2C1 + ClCl (chlorine) → ClC1COC2CCCOC12 + Cl (hydrogen chloride)
Broken: C-H in C1COC2CCOC2C1 100.3, Cl-Cl in ClCl (chlorine) 57.8
Formed: C-Cl in ClC1COC2CCCOC12 85.0, H-Cl in Cl (hydrogen chloride) 103.0
ΔH = 158.1 - 188.0 = -29.9 kcal/mol